**Calculated geometry (gas phase, Å, at the energy minimum)**

c1ccc(OCc2ccc3c(ccc4nonc43)c2)cc1, C17H12N2O2

33
C17H12N2O2
H 2.030 -0.492 3.242
C -2.177 -1.239 1.444
C -0.652 -0.777 3.732
C 1.256 -0.967 -0.038
C 1.032 1.541 -1.944
H -1.167 2.009 -5.090
C -0.120 0.616 -3.856
C -0.112 -1.129 0.081
N -0.189 -0.571 4.939
H -0.709 -1.298 -0.806
C -0.738 -1.066 1.335
C 0.590 2.811 -2.315
C 1.934 -1.064 -1.383
H -3.910 -1.328 2.689
H -2.722 -1.414 0.525
H 0.866 3.659 -1.705
C -2.061 -0.954 3.799
C 1.439 -0.672 2.355
H -0.533 3.980 -3.720
C -0.553 1.884 -4.210
H -0.379 -0.253 -4.443
N -2.443 -0.856 5.049
H 3.099 -0.603 1.013
C -0.198 2.992 -3.442
H 1.626 1.426 -1.051
H 2.785 -0.378 -1.426
O 1.064 -0.843 -2.473
H 2.313 -2.074 -1.531
C 0.679 0.445 -2.725
C 0.055 -0.834 2.477
O -1.292 -0.619 5.751
C 2.029 -0.737 1.108
C -2.842 -1.194 2.622

Rotational constants (GHz): 0.718, 0.154, 0.145

CCc1cccc(CCC=O)c1, C11H14O

26
C11H14O
H 0.017 -2.910 -1.193
C 0.706 1.811 -0.890
C -2.094 0.918 2.143
C -1.721 1.741 -0.238
C 0.960 -2.478 -0.859
H 0.642 2.892 -0.894
C 1.273 -2.967 0.555
H 1.733 -2.823 -1.547
O -2.453 -0.168 1.759
H -2.591 2.821 1.439
H -2.566 1.105 -0.497
H -0.873 2.556 1.593
C 0.870 -0.978 -0.914
H 1.336 -4.054 0.591
C -0.429 1.054 -0.597
C -1.799 2.089 1.247
H 2.782 1.780 -1.428
H 2.928 -0.688 -1.445
H -1.208 -0.925 -0.377
C 1.910 1.186 -1.193
H 2.221 -2.556 0.901
H 0.496 -2.646 1.248
H -1.811 2.661 -0.815
C 1.991 -0.202 -1.203
C -0.331 -0.335 -0.613
H -1.988 1.116 3.225

Rotational constants (GHz): 1.266, 0.687, 0.492

C[Si](C)(C)[C@H]1CC[C@H](S(C)(=O)=O)OC1, C9H20O3SSi

34
C9H20O3SSi
S 2.567 1.773 -2.364
C -0.595 -0.496 -0.079
C -0.953 0.943 -0.470
H -2.226 -0.539 3.603
C -3.472 -1.181 0.658
Si -1.710 -1.194 1.277
H -1.980 1.002 -0.833
O 2.313 0.996 -3.540
H -0.558 -0.139 3.216
H 4.309 1.824 -0.782
H -0.889 1.590 0.411
H -0.171 -2.985 2.062
H -4.143 -1.615 1.400
H -1.870 0.886 2.634
O 2.494 3.205 -2.420
H -1.849 -3.396 2.397
H 1.071 0.032 1.194
H 4.159 0.229 -1.594
H 1.210 -1.579 0.464
H -0.169 2.519 -1.755
O 1.722 -0.070 -0.758
C 1.429 1.267 -1.068
C -1.184 -2.946 1.658
H -1.212 -3.569 0.763
C 0.877 -0.558 0.289
H 4.866 1.625 -2.467
H -3.819 -0.168 0.452
C 4.141 1.306 -1.722
H -0.129 0.900 -2.469
H -0.735 -1.135 -0.961
H 1.648 1.922 -0.213
C -1.574 -0.147 2.821
H -3.570 -1.763 -0.260
C 0.001 1.463 -1.544

Rotational constants (GHz): 1.345, 0.240, 0.230

CC[C@H]1O[C@H]1C(=O)OC, C6H10O3

19
C6H10O3
O -0.136 -2.382 -0.307
H 2.349 -1.260 -1.405
C 0.250 -1.320 -1.172
H -1.783 0.859 3.068
O -1.770 0.541 1.017
C 1.584 0.758 -1.492
H 1.364 0.763 -2.560
C 1.573 -0.658 -0.928
H 2.557 1.225 -1.351
H -0.006 -1.494 -2.214
H -2.578 2.080 2.034
H 0.838 1.379 -0.995
H 1.773 -0.653 0.141
H -1.900 -1.250 -0.660
C -0.898 -1.187 -0.257
C -0.777 -0.362 0.983
O 0.079 -0.457 1.822
H -0.797 1.994 2.133
C -1.722 1.425 2.142

Rotational constants (GHz): 2.506, 1.146, 0.957

COC(=O)[C@H]1CCC[C@@H](C(N)=O)C1, C9H15NO3

28
C9H15NO3
H -0.670 1.107 -0.930
C 1.711 1.447 0.300
O 1.795 2.186 -0.822
O -3.337 -0.074 0.466
H 0.949 -0.431 2.099
C 1.006 0.140 0.039
H -0.890 0.848 0.799
C -0.497 0.401 -0.117
C 2.403 3.469 -0.640
H 2.342 -1.051 1.238
H 0.903 -2.635 -0.018
H 0.694 -2.867 1.708
H 3.413 3.357 -0.257
H 1.823 4.066 0.058
H -4.352 -0.851 -1.670
C -1.253 -0.902 -0.375
C 1.271 -0.866 1.151
C -0.978 -1.914 0.739
O 2.131 1.818 1.366
C 0.518 -2.165 0.892
H -2.867 -1.438 -2.341
H 2.412 3.928 -1.622
H -1.504 -2.848 0.531
C -2.740 -0.617 -0.445
N -3.368 -1.023 -1.581
H 1.386 -0.247 -0.911
H -0.914 -1.325 -1.327
H -1.387 -1.511 1.668

Rotational constants (GHz): 1.287, 0.446, 0.371

C[C@]1([N+](=O)[O-])CCC[C@]2(N)C[C@H]21, C8H14N2O2

26
C8H14N2O2
C 0.769 -0.736 0.048
O -1.701 -1.948 -0.771
N -1.553 -0.741 -0.888
C -0.020 1.291 -0.872
N -1.060 -0.510 1.869
C 0.765 1.070 1.658
C -0.025 1.866 0.573
C 0.973 -1.683 1.204
H 2.009 -1.863 1.453
O -2.465 0.070 -0.921
H -1.686 0.182 1.485
C 0.312 -0.350 1.443
H 1.839 1.166 1.499
C -0.129 -0.249 -1.052
H 0.935 1.544 -1.338
C 0.271 -0.672 -2.459
H -0.350 -0.172 -3.203
H -1.434 -1.422 1.657
H 0.322 -2.533 1.355
H -1.060 1.968 0.904
H 0.361 2.884 0.515
H 0.172 -1.749 -2.569
H 0.521 1.458 2.647
H 1.724 -0.261 -0.155
H -0.796 1.785 -1.454
H 1.309 -0.394 -2.629

Rotational constants (GHz): 1.320, 0.952, 0.877